## Tautomeric equilibria, computed (isolated molecules, 298.15 K, from a machine-learned potential, ±0.02 eV)

tautomer A: tautomer B; ΔH (A to B) (eV); ΔG (A to B) (eV)
NC(CO)C(=O)OCC1CC1: NC(CO)=C(O)OCC1CC1; 1.211; 1.190
NC(CO)C(=O)OCC1CC1: NC(C=O)C(O)OCC1CC1; 0.742; 0.718
NC(CO)C(=O)OCC1CC1: NC(=CO)C(O)OCC1CC1; 0.962; 0.932
NC(CO)C(=O)OCC1CC1: N=C(CO)C(O)OCC1CC1; 0.896; 0.877